## Computed conformers (gas phase, atoms numbered as in the SMILES, hydrogens last, from a machine-learned potential, ±0.004 eV)

### O=C(CF)CCc1ccccc1

| conformer | shape | relative energy (eV) |
| --- | --- | --- |
| 1 | O1-C2-C3-F4 174°; O1-C2-C5-C6 13°; C2-C5-C6-C7 75°; C5-C6-C7-C8 80° | 0.000 |
| 2 | O1-C2-C3-F4 178°; O1-C2-C5-C6 2°; C2-C5-C6-C7 178°; C5-C6-C7-C8 -81° | 0.007 |
| 3 | O1-C2-C3-F4 157°; O1-C2-C5-C6 63°; C2-C5-C6-C7 59°; C5-C6-C7-C8 78° | 0.030 |
| 4 | O1-C2-C3-F4 175°; O1-C2-C5-C6 102°; C2-C5-C6-C7 179°; C5-C6-C7-C8 89° | 0.040 |
| 5 | O1-C2-C3-F4 167°; O1-C2-C5-C6 114°; C2-C5-C6-C7 -57°; C5-C6-C7-C8 -70° | 0.053 |

### O=C(CF)CCl

| conformer | shape | relative energy (eV) |
| --- | --- | --- |
| 1 | O1-C2-C3-F4 156°; O1-C2-C5-Cl6 115° | 0.000 |
| 2 | O1-C2-C3-F4 179°; O1-C2-C5-Cl6 0° | 0.002 |
| 3 | O1-C2-C3-F4 3°; O1-C2-C5-Cl6 170° | 0.039 |

### O=C(CO)CB(O)O

| conformer | shape | relative energy (eV) |
| --- | --- | --- |
| 1 | O1-C2-C3-O4 1°; C2-C3-O4-H11 -1°; O1-C2-C5-B6 41°; C2-C5-B6-O7 154°; C5-B6-O7-H14 178°; hydrogen bond O4-H···O1 2.04 Å; hydrogen bond O8-H···O1 1.97 Å | 0.000 |
| 2 | O1-C2-C3-O4 0°; C2-C3-O4-H11 0°; O1-C2-C5-B6 46°; C2-C5-B6-O7 153°; C5-B6-O7-H14 -2°; hydrogen bond O4-H···O1 2.04 Å; hydrogen bond O8-H···O1 1.99 Å | 0.136 |
| 3 | O1-C2-C3-O4 -175°; C2-C3-O4-H11 -174°; O1-C2-C5-B6 104°; C2-C5-B6-O7 59°; C5-B6-O7-H14 2°; hydrogen bond O7-H···O4 1.86 Å | 0.182 |

### O=C(CO)C[C@@H]1CO1

| conformer | shape | relative energy (eV) |
| --- | --- | --- |
| 1 | O1-C2-C3-O4 -1°; C2-C3-O4-H11 0°; O1-C2-C5-C6 86°; C2-C5-C6-C7 144°; hydrogen bond O4-H···O1 2.04 Å | 0.000 |
| 2 | O1-C2-C3-O4 0°; C2-C3-O4-H11 0°; O1-C2-C5-C6 -78°; C2-C5-C6-C7 33°; hydrogen bond O4-H···O1 2.04 Å | 0.003 |
| 3 | O1-C2-C3-O4 1°; C2-C3-O4-H11 -1°; O1-C2-C5-C6 2°; C2-C5-C6-C7 -93°; hydrogen bond O4-H···O1 2.02 Å | 0.021 |
| 4 | O1-C2-C3-O4 164°; C2-C3-O4-H11 -61°; O1-C2-C5-C6 -91°; C2-C5-C6-C7 34°; hydrogen bond O4-H···O8 2.02 Å | 0.023 |
| 5 | O1-C2-C3-O4 171°; C2-C3-O4-H11 67°; O1-C2-C5-C6 100°; C2-C5-C6-C7 139°; hydrogen bond O4-H···O8 1.97 Å | 0.024 |

### O=C(CO)CCc1ccccc1

| conformer | shape | relative energy (eV) |
| --- | --- | --- |
| 1 | O1-C2-C3-O4 -1°; C2-C3-O4-H15 1°; O1-C2-C5-C6 -64°; C2-C5-C6-C7 -62°; C5-C6-C7-C8 95°; hydrogen bond O4-H···O1 2.03 Å | 0.000 |
| 2 | O1-C2-C3-O4 -5°; C2-C3-O4-H15 5°; O1-C2-C5-C6 -38°; C2-C5-C6-C7 -70°; C5-C6-C7-C8 94°; hydrogen bond O4-H···O1 2.04 Å | 0.007 |
| 3 | O1-C2-C3-O4 -4°; C2-C3-O4-H15 3°; O1-C2-C5-C6 -10°; C2-C5-C6-C7 178°; C5-C6-C7-C8 88°; hydrogen bond O4-H···O1 2.02 Å | 0.033 |
| 4 | O1-C2-C3-O4 0°; C2-C3-O4-H15 0°; O1-C2-C5-C6 -63°; C2-C5-C6-C7 180°; C5-C6-C7-C8 -85°; hydrogen bond O4-H···O1 2.03 Å | 0.056 |
| 5 | O1-C2-C3-O4 -4°; C2-C3-O4-H15 4°; O1-C2-C5-C6 -136°; C2-C5-C6-C7 57°; C5-C6-C7-C8 -129°; hydrogen bond O4-H···O1 2.01 Å | 0.086 |

### O=C(CO)COC(F)(F)F

| conformer | shape | relative energy (eV) |
| --- | --- | --- |
| 1 | O1-C2-C3-O4 0°; C2-C3-O4-H13 0°; O1-C2-C5-O6 172°; C2-C5-O6-C7 167°; C5-O6-C7-F8 57°; hydrogen bond O4-H···O1 2.04 Å | 0.000 |
| 2 | O1-C2-C3-O4 2°; C2-C3-O4-H13 -3°; O1-C2-C5-O6 175°; C2-C5-O6-C7 -103°; C5-O6-C7-F8 175°; hydrogen bond O4-H···O1 2.05 Å | 0.013 |
| 3 | O1-C2-C3-O4 5°; C2-C3-O4-H13 -5°; O1-C2-C5-O6 7°; C2-C5-O6-C7 94°; C5-O6-C7-F8 -51°; hydrogen bond O4-H···O1 2.05 Å | 0.086 |
| 4 | O1-C2-C3-O4 -2°; C2-C3-O4-H13 2°; O1-C2-C5-O6 -3°; C2-C5-O6-C7 -180°; C5-O6-C7-F8 -179°; hydrogen bond O4-H···O1 2.04 Å | 0.089 |
| 5 | O1-C2-C3-O4 140°; C2-C3-O4-H13 78°; O1-C2-C5-O6 146°; C2-C5-O6-C7 177°; C5-O6-C7-F8 -61°; hydrogen bond O4-H···O6 2.28 Å | 0.139 |